Electron affinities of radicals (calculated, gas phase, 298.15 K, machine-learned potential, ±2 kJ/mol)

radical: anion; electron affinity (kJ/mol)
[O]CC1CCC(CO)CC1: [O-]CC1CCC(CO)CC1; 190.2
CC(C)(C)CCOC1CCC[C]1C=O: CC(C)(C)CCOC1CCC[C-]1C=O; 201.4
CSCNC(=O)C([NH])C=O: CSCNC(=O)C([NH-])C=O; 206.1
C=C[C](OC(=O)CF)C(=O)O: C=C[C-](OC(=O)CF)C(=O)O; 210.8
C=C[CH]C(=O)N=[N+]=[N-]: C=C[CH-]C(=O)N=[N+]=[N-]; 216.9
CSCNC(=O)[C](N)C=O: CSCNC(=O)[C-](N)C=O; 230.0
[O]C(Cc1ccccc1)C(=O)C[SiH3]: O=C(C[SiH3])C([O-])Cc1ccccc1; 256.2
C=CC(OC(=O)[CH]F)C(=O)O: C=CC(OC(=O)[CH-]F)C(=O)O; 265.8
O=C([CH][SiH3])C(O)Cc1ccccc1: O=C([CH-][SiH3])C(O)Cc1ccccc1; 275.5
CC(C)C[N]S(=O)(=O)c1cccc(N(C)C)c1: CC(C)C[N-]S(=O)(=O)c1cccc(N(C)C)c1; 298.8
[NH]C(=O)C=CCl: [NH-]C(=O)C=CCl; 309.9
CSC[N]C(=O)C(N)C=O: CSC[N-]C(=O)C(N)C=O; 340.9
C=CC(OC(=O)CF)C([O])=O: C=CC(OC(=O)CF)C(=O)[O-]; 402.6